**Enthalpies of isomers of C8H13BO2, calculated (gas phase, 298.15 K, from a machine-learned potential, ±0.2 kcal/mol)**

isomer	relative enthalpy (kcal/mol)
OB(O)[C@H]1C[C@@H]1/C=C\C1CC1	0.0
OB(O)[C@H]1C[C@@H]1/C=C/C1CC1	0.3
OB(O)[C@H]1C[C@H]1/C=C/C1CC1	0.4
OB(O)[C@H]1C[C@H]1/C=C\C1CC1	1.5